## Isomers, calculated (gas phase, 298.15 K)

### C3H8N2O (±0.7 kJ/mol)

isomer             enthalpy above the lowest of these (kJ/mol)
CO[N@@]1C[C@H]1N   6
CO[N@@]1C[C@@H]1N  0

### C5H4F2N4O3 (±1 kJ/mol)

isomer                      enthalpy above the lowest of these (kJ/mol)
O=C(OC(F)F)c1cn(/C=N/O)nn1  1
O=C(OC(F)F)c1cn(/C=N\O)nn1  0

### C7H11NOS (±1.9 kJ/mol)

isomer                       enthalpy above the lowest of these (kJ/mol)
C#CN1CCO[C@@H](SC)C1         230
C[S@@](=O)[C@@H](C#N)CC1CC1  147
C#CCN(C)C(=O)CSC             143
C#CCCN(C=O)CSC               136
CS[C@@](O)(C#N)CC1CC1        99
CS/N=C/C=C/CC(C)=O           84
CSC=C=CCNC(C)=O              80
COCc1ccc(SC)[nH]1            45
CCOc1cscc1NC                 44
NC(=O)CC(=S)C1CCC1           27
CC(=O)NC(=S)CC1CC1           24
NC[C@@H](CO)c1cccs1          0